Electron affinities of radicals (calculated, isolated molecules, 298.15 K, from a machine-learned potential, ±0.6 kcal/mol)

radical: anion; electron affinity (kcal/mol)
N#Cc1cc(OCO)nc(C([O])=O)c1: N#Cc1cc(OCO)nc(C(=O)[O-])c1; 98.7
N#Cc1cc(S([NH])(=O)=O)ccn1: N#Cc1cc(S([NH-])(=O)=O)ccn1; 94.4